Calculated positions (Å) and forces (kcal/mol/Å, ±0.2), distorted molecules. Atoms in the order of the SMILES, hydrogens last

O=C(O)/C=C/C=C\C=C\CF:

Energy above the relaxed shape: 61.3 kcal/mol

atom x y z Fx Fy Fz
O1 -2.770 2.478 0.550 0.0 -0.1 -0.5
C2 -2.436 2.217 1.678 -0.7 0.8 0.5
O3 -3.027 2.778 2.757 0.5 -0.5 0.0
C4 -1.371 1.282 2.073 0.8 -0.5 1.3
C5 -0.666 0.629 1.135 -0.1 -0.1 -2.3
C6 0.391 -0.302 1.453 -6.4 5.4 -11.3
C7 1.127 -0.987 0.549 43.2 -34.9 121.5
C8 1.221 -1.112 -0.761 -237.4 210.7 -57.4
C9 1.777 -1.636 -1.708 129.4 -119.1 -101.7
C10 1.695 -1.605 -3.194 -10.9 9.6 1.9
F11 0.708 -0.740 -3.624 1.5 -1.3 -0.9
H12 -3.704 3.372 2.410 -0.2 0.1 -0.1
H13 -1.186 1.149 3.129 -0.1 0.1 0.5
H14 -0.917 0.821 0.100 0.9 -0.8 -0.6
H15 0.600 -0.455 2.504 1.3 -1.2 -1.9
H16 1.892 -1.657 0.924 4.5 -3.1 29.7
H17 0.255 -0.262 -1.327 54.2 -47.7 33.7
H18 2.530 -2.300 -1.298 19.2 -17.5 -17.9
H19 2.640 -1.271 -3.628 0.2 0.0 2.5
H20 1.466 -2.595 -3.593 0.2 0.2 2.8

C=C(CO/C=C\C(F)F)C(=O)O:

Energy above the relaxed shape: 47.0 kcal/mol

atom x y z Fx Fy Fz
C1 -0.055 -1.707 -0.394 -4.1 -19.7 -0.1
C2 0.239 -0.822 -1.348 28.4 -41.0 31.8
C3 0.220 0.562 -1.009 -146.0 53.9 -162.1
O4 -0.523 1.018 0.036 31.3 -7.0 39.7
C5 0.399 1.128 1.023 -6.3 10.4 47.2
C6 0.057 1.243 2.307 3.9 0.9 -0.3
C7 -1.351 1.219 2.767 -1.3 -0.3 1.4
F8 -1.582 0.101 3.519 0.5 0.5 -0.7
F9 -1.599 2.281 3.583 0.4 -0.3 -0.8
C10 0.830 -1.225 -2.644 1.6 7.9 -4.3
O11 1.099 -0.435 -3.517 0.9 -1.1 1.4
O12 1.042 -2.547 -2.769 -2.3 0.6 3.2
H13 -0.492 -1.390 0.541 4.0 0.1 1.5
H14 0.138 -2.757 -0.545 -7.6 -1.6 -1.4
H15 0.926 1.204 -1.429 41.7 19.6 3.5
H16 -0.729 0.982 -1.969 56.0 -24.0 38.2
H17 1.435 1.132 0.705 -0.7 0.6 1.7
H18 0.826 1.356 3.054 0.1 0.0 0.9
H19 -2.076 1.232 1.958 -0.4 0.0 -0.1
H20 1.420 -2.673 -3.647 -0.2 0.5 -0.7

O[SiH2]OCCl:

Energy above the relaxed shape: 5.5 kcal/mol

atom x y z Fx Fy Fz
O1 -1.275 1.443 0.898 -0.6 0.6 1.7
Si2 -0.921 0.662 -0.481 4.0 -1.1 -2.2
O3 0.689 0.318 -0.628 -7.3 11.0 -10.6
C4 1.245 -0.841 -0.144 9.0 -5.7 -54.6
Cl5 1.109 -0.955 1.513 -6.6 -5.4 85.7
H6 -1.018 1.018 1.717 -0.6 0.4 -0.4
H7 -1.253 1.578 -1.570 -0.4 0.2 0.2
H8 -1.626 -0.631 -0.572 -0.3 0.0 0.1
H9 2.308 -0.849 -0.352 0.6 -0.5 -9.8
H10 0.754 -1.733 -0.525 2.1 0.4 -9.9

O=C/C=N/C(=O)Cc1ccco1:

Energy above the relaxed shape: 36.2 kcal/mol

atom x y z Fx Fy Fz
O1 1.091 -3.193 1.979 -3.6 1.4 1.4
C2 0.926 -2.843 0.836 -2.6 8.2 -18.1
C3 -0.224 -1.992 0.426 4.1 27.6 -136.8
N4 -0.326 -1.579 -1.039 89.1 -110.6 197.1
C5 -1.408 -0.866 -1.213 -55.2 54.5 -45.8
O6 -2.508 -1.332 -1.353 -19.9 -2.4 7.2
C7 -1.039 0.563 -1.560 -8.2 14.7 3.3
C8 -0.209 1.199 -0.509 -0.4 1.2 -1.0
C9 1.035 1.736 -0.488 0.2 0.5 0.4
C10 1.277 2.143 0.865 -0.6 -0.5 0.2
C11 0.164 1.810 1.560 0.5 0.6 0.6
O12 -0.758 1.232 0.740 0.2 -0.3 -0.2
H13 1.609 -3.121 0.018 -0.2 -0.3 1.4
H14 -0.936 -1.700 1.197 -2.7 4.8 -10.8
H15 -1.970 1.101 -1.730 -0.2 1.9 0.5
H16 -0.471 0.547 -2.491 -0.7 -1.2 0.7
H17 1.697 1.831 -1.330 0.0 0.0 -0.2
H18 2.157 2.617 1.261 0.1 -0.1 0.1
H19 -0.125 1.916 2.589 0.0 0.0 0.0

C=Cc1ccc(C(C)C)o1:

Energy above the relaxed shape: 40.1 kcal/mol

atom x y z Fx Fy Fz
C1 0.259 -2.911 1.841 -7.7 -64.7 26.9
C2 1.369 -2.291 1.498 -67.9 83.5 -55.8
C3 1.348 -1.008 0.692 -45.3 -83.3 50.7
C4 2.315 -0.218 0.350 89.3 51.5 -31.8
C5 1.768 0.885 -0.332 -46.4 26.6 -23.2
C6 0.371 0.641 -0.325 126.2 55.3 -12.0
C7 -0.718 1.369 -0.814 -66.7 61.7 -91.8
C8 -1.519 0.487 -1.998 18.1 69.9 79.6
C9 -1.673 1.913 0.244 -47.6 -122.8 -30.5
O10 0.172 -0.451 0.298 -42.4 -90.8 45.9
H11 -0.723 -2.655 1.470 2.4 5.4 3.3
H12 0.350 -3.874 2.453 -7.1 36.1 -20.9
H13 2.296 -2.557 1.776 69.3 -25.4 24.6
H14 3.386 -0.345 0.440 -5.6 -7.0 8.0
H15 2.268 1.741 -0.818 -8.3 -17.5 11.6
H16 -0.377 2.289 -1.393 4.5 -27.6 16.8
H17 -0.828 0.316 -2.769 12.2 -17.8 -21.2
H18 -1.931 -0.277 -1.411 -7.3 -42.2 0.2
H19 -2.321 1.139 -2.253 -12.9 8.8 -17.4
H20 -2.076 0.961 0.773 8.1 36.5 -12.6
H21 -1.230 2.457 0.948 47.4 53.7 63.5
H22 -2.524 2.424 -0.138 -12.2 10.1 -13.9

[SiH3][C@H]1C=C[C@@H](Oc2ccccc2)C=C1:

Energy above the relaxed shape: 40.7 kcal/mol

atom x y z Fx Fy Fz
Si1 2.655 2.859 0.951 -3.1 30.3 69.3
C2 2.842 1.612 -0.322 -77.7 -42.1 -23.1
C3 2.437 0.228 0.198 118.0 64.6 51.3
C4 1.421 -0.475 -0.081 -68.9 -81.2 3.2
C5 0.362 -0.037 -1.003 16.5 8.7 -5.1
O6 -0.841 0.247 -0.378 -34.3 -4.1 34.0
C7 -1.643 -0.841 0.056 28.2 85.8 -38.1
C8 -1.327 -2.129 -0.270 -98.2 -7.5 58.9
C9 -2.352 -3.030 0.179 93.9 -65.9 -42.9
C10 -3.481 -2.690 0.808 -94.9 -32.1 39.3
C11 -3.799 -1.365 1.055 36.2 63.6 -32.4
C12 -2.829 -0.345 0.589 -59.3 -99.7 42.9
C13 0.792 1.183 -1.719 21.9 47.2 -30.1
C14 1.890 1.958 -1.454 -14.2 -5.6 -14.4
H15 1.259 2.846 1.506 9.0 0.1 -7.3
H16 3.569 2.544 2.181 -13.1 6.1 -24.9
H17 2.954 4.248 0.478 0.7 -9.5 -0.8
H18 3.836 1.599 -0.601 50.2 -2.0 -21.0
H19 3.135 -0.158 0.970 -8.3 4.3 -13.9
H20 1.336 -1.468 0.435 -3.4 24.0 -14.0
H21 0.139 -0.781 -1.715 1.3 -25.2 -27.5
H22 -0.446 -2.415 -0.705 40.2 -18.7 -21.4
H23 -2.078 -4.125 0.010 -18.1 34.1 5.9
H24 -4.297 -3.504 1.120 49.5 39.8 -17.5
H25 -4.783 -1.036 1.429 17.5 -7.4 -0.6
H26 -3.094 0.656 0.785 9.5 24.1 -5.0
H27 0.191 1.478 -2.602 5.0 -4.2 18.1
H28 2.074 2.881 -2.077 -4.1 -27.5 17.1